Conformers of N[C@H]1[C@H](/C=N\O)[C@@H](S(N)(=O)=O)SC[C@H]1O, calculated (gas phase, atoms numbered as in the SMILES, hydrogens last, machine-learned potential, ±0.1 kcal/mol)

conformer: shape | relative energy (kcal/mol)
1: H16-N1-C2-C3 -49°; C2-C3-C4-N5 158°; C4-N5-O6-H21 -178°; C3-C7-S8-N9 -166°; C7-S8-N9-H23 129°; N1 on C2 axial; C4 on C3 axial; S8 on C7 axial; O15 on C14 equatorial; hydrogen bond N1-H···O10 2.05 Å; hydrogen bond O15-H···N1 2.09 Å | 0.00
2: H16-N1-C2-C3 75°; C2-C3-C4-N5 158°; C4-N5-O6-H21 -179°; C3-C7-S8-N9 -48°; C7-S8-N9-H23 129°; N1 on C2 axial; C4 on C3 axial; S8 on C7 axial; O15 on C14 equatorial; hydrogen bond N1-H···O11 2.01 Å; hydrogen bond O15-H···N1 2.09 Å | 2.48
3: H16-N1-C2-C3 76°; C2-C3-C4-N5 -56°; C4-N5-O6-H21 -178°; C3-C7-S8-N9 -176°; C7-S8-N9-H23 -100° | 3.88
4: H16-N1-C2-C3 169°; C2-C3-C4-N5 124°; C4-N5-O6-H21 -175°; C3-C7-S8-N9 49°; C7-S8-N9-H23 -89°; N1 on C2 equatorial; C4 on C3 equatorial; S8 on C7 equatorial; O15 on C14 axial; hydrogen bond N9-H···O6 2.09 Å | 4.34
5: H16-N1-C2-C3 55°; C2-C3-C4-N5 -63°; C4-N5-O6-H21 -178°; C3-C7-S8-N9 171°; C7-S8-N9-H23 120°; N1 on C2 equatorial; C4 on C3 equatorial; S8 on C7 equatorial; O15 on C14 axial | 5.74